**Vibrations, computed (isolated molecules, harmonic)**

C=C[C@@H](S/C=C/c1cccs1)C(=C)C, C12H14S2:

Frequencies (harmonic, cm-1): 21, 23, 45, 50, 85, 96, 113, 158, 177, 222, 256, 271, 294, 324, 381, 415, 421, 466, 500, 540, 581, 616, 643, 686, 695, 704, 762, 791, 807, 846, 862, 876, 889, 913, 924, 936, 951, 961, 1006, 1022, 1026, 1063, 1070, 1099, 1162, 1211, 1221, 1236, 1254, 1284, 1316, 1318, 1336, 1386, 1414, 1450, 1462, 1473, 1484, 1500, 1556, 1644, 1689, 1695, 3034, 3042, 3099, 3131, 3138, 3142, 3151, 3157, 3160, 3209, 3226, 3237, 3243, 3254
Zero-point energy: 140.0 kcal/mol
Entropy at 298.15 K (vibrations below 60 cm^-1 counted as 60): 527.5 J/(mol K)
Rotational constants (GHz): 0.994, 0.260, 0.244

CC[C@@H]1C(=O)N[C@H]1S(C)(=O)=O, C6H11NO3S:

Frequencies (harmonic, cm-1): 43, 54, 99, 110, 160, 178, 202, 228, 279, 304, 313, 337, 406, 431, 472, 526, 551, 686, 699, 748, 798, 857, 916, 944, 966, 978, 993, 1041, 1087, 1116, 1129, 1164, 1179, 1202, 1248, 1284, 1317, 1341, 1354, 1374, 1376, 1396, 1428, 1461, 1466, 1496, 1508, 1512, 1867, 3037, 3042, 3066, 3067, 3083, 3098, 3118, 3127, 3169, 3184, 3621
Zero-point energy: 110.4 kcal/mol
Entropy at 298.15 K (vibrations below 60 cm^-1 counted as 60): 453.0 J/(mol K)
Rotational constants (GHz): 1.325, 0.800, 0.590

FC[C@@H]1CSCS1, C4H7FS2:

Frequencies (harmonic, cm-1): 75, 126, 199, 226, 321, 379, 437, 545, 708, 721, 760, 775, 868, 894, 929, 1033, 1071, 1085, 1110, 1188, 1210, 1221, 1259, 1295, 1354, 1415, 1467, 1477, 1510, 3064, 3072, 3073, 3080, 3129, 3136, 3141
Zero-point energy: 67.7 kcal/mol
Entropy at 298.15 K (vibrations below 60 cm^-1 counted as 60): 360.9 J/(mol K)
Rotational constants (GHz): 2.652, 1.471, 1.078

C[C@@H]1CCN(S(C)(=O)=O)C1, C6H13NO2S:

Frequencies (harmonic, cm-1): 34, 84, 157, 166, 202, 213, 236, 295, 328, 344, 345, 427, 476, 521, 557, 572, 749, 797, 848, 888, 940, 953, 968, 975, 981, 1005, 1090, 1112, 1164, 1178, 1186, 1196, 1230, 1261, 1280, 1314, 1333, 1352, 1365, 1378, 1405, 1408, 1421, 1461, 1470, 1496, 1505, 1508, 1528, 1536, 3012, 3020, 3034, 3046, 3051, 3060, 3098, 3110, 3116, 3118, 3133, 3164, 3166
Zero-point energy: 123.5 kcal/mol
Entropy at 298.15 K (vibrations below 60 cm^-1 counted as 60): 421.7 J/(mol K)
Rotational constants (GHz): 2.414, 0.754, 0.682

CC(C)[C@@H]1C[C@@H]1C(C)(C)C, C10H20:

Frequencies (harmonic, cm-1): 77, 83, 138, 175, 217, 231, 247, 254, 266, 283, 318, 327, 339, 360, 399, 421, 451, 504, 620, 686, 760, 846, 871, 906, 932, 944, 952, 960, 965, 988, 998, 1016, 1045, 1059, 1064, 1132, 1150, 1161, 1194, 1215, 1233, 1256, 1258, 1315, 1330, 1358, 1396, 1400, 1402, 1409, 1419, 1430, 1443, 1485, 1490, 1494, 1494, 1496, 1502, 1507, 1512, 1516, 1518, 1529, 3022, 3025, 3026, 3029, 3034, 3073, 3096, 3097, 3098, 3103, 3104, 3105, 3109, 3110, 3112, 3118, 3121, 3125, 3128, 3216
Zero-point energy: 175.3 kcal/mol
Entropy at 298.15 K (vibrations below 60 cm^-1 counted as 60): 441.3 J/(mol K)
Rotational constants (GHz): 2.121, 0.844, 0.739

CC(C)[C@@H]1C[C@H]1C(C)(C)C, C10H20:

Frequencies (harmonic, cm-1): 30, 74, 103, 150, 222, 233, 253, 258, 269, 280, 291, 315, 345, 366, 381, 444, 464, 490, 510, 720, 788, 857, 905, 928, 929, 941, 947, 952, 958, 978, 1000, 1023, 1043, 1061, 1066, 1118, 1129, 1160, 1195, 1227, 1229, 1248, 1260, 1300, 1313, 1351, 1378, 1397, 1401, 1402, 1418, 1426, 1446, 1486, 1489, 1492, 1493, 1497, 1504, 1509, 1511, 1515, 1520, 1527, 3010, 3020, 3023, 3024, 3027, 3035, 3095, 3095, 3099, 3100, 3101, 3103, 3106, 3109, 3112, 3112, 3114, 3137, 3138, 3225
Zero-point energy: 174.8 kcal/mol
Entropy at 298.15 K (vibrations below 60 cm^-1 counted as 60): 449.1 J/(mol K)
Rotational constants (GHz): 2.290, 0.750, 0.670